Computed conformers (gas phase, atoms numbered as in the SMILES, hydrogens last, ±0.1 kcal/mol):

CS(=O)(=O)c1ccnc(/C=N\O)n1:

conformer: shape | relative energy (kcal/mol)
1: C1-S2-C5-C6 141°; N8-C9-C10-N11 -1°; C10-N11-O12-H20 1°; hydrogen bond O12-H···N8 1.77 Å | 0.00
2: C1-S2-C5-C6 127°; N8-C9-C10-N11 179°; C10-N11-O12-H20 -1°; hydrogen bond O12-H···N13 1.78 Å | 0.82
3: C1-S2-C5-C6 -180°; N8-C9-C10-N11 -180°; C10-N11-O12-H20 -180° | 3.15

CS(=O)(=O)c1ccnc(CCC[C@H]2CCN2)c1:

1: C1-S2-C5-C6 102°; N8-C9-C10-C11 83°; C9-C10-C11-C12 61°; C10-C11-C12-C13 72°; C11-C12-C13-C14 -172° | 0.00
2: C1-S2-C5-C6 95°; N8-C9-C10-C11 -72°; C9-C10-C11-C12 -63°; C10-C11-C12-C13 -176°; C11-C12-C13-C14 71° | 0.93
3: C1-S2-C5-C6 -88°; N8-C9-C10-C11 -70°; C9-C10-C11-C12 -65°; C10-C11-C12-C13 179°; C11-C12-C13-C14 -170° | 0.99
4: C1-S2-C5-C6 -87°; N8-C9-C10-C11 54°; C9-C10-C11-C12 67°; C10-C11-C12-C13 -75°; C11-C12-C13-C14 -162° | 1.00
5: C1-S2-C5-C6 90°; N8-C9-C10-C11 -66°; C9-C10-C11-C12 -59°; C10-C11-C12-C13 -62°; C11-C12-C13-C14 -164° | 1.17

CS(=O)(=O)c1ccnc(S)c1C(=O)Nc1nccc(C(F)(F)F)n1:

1: C1-S2-C5-C6 -103°; N8-C9-S10-H30 -2°; C9-C11-C12-O13 99°; C11-C12-N14-C15 -16°; C12-N14-C15-N16 -168° | 0.00
2: C1-S2-C5-C6 105°; N8-C9-S10-H30 -166°; C9-C11-C12-O13 -93°; C11-C12-N14-C15 16°; C12-N14-C15-N16 162° | 0.84
3: C1-S2-C5-C6 102°; N8-C9-S10-H30 -1°; C9-C11-C12-O13 -100°; C11-C12-N14-C15 16°; C12-N14-C15-N16 -9° | 1.00
4: C1-S2-C5-C6 103°; N8-C9-S10-H30 -168°; C9-C11-C12-O13 -95°; C11-C12-N14-C15 16°; C12-N14-C15-N16 -15° | 1.78